**Conformers of C#C[C@@]1(C)S[C@@H](CO)CCN1/C=N\c1cccc(CC)c1/C=N\O (computed, gas phase, atoms numbered as in the SMILES, hydrogens last, ±0.004 eV)**

{"conformer": "1", "shape": "S5-C6-C7-O8 -173°; C6-C7-O8-H32 -180°; C10-N11-C12-N13 -33°; C12-N13-C14-C15 118°; C17-C18-C19-C20 -64°", "delta_e_ev": 0.000}
{"conformer": "2", "shape": "S5-C6-C7-O8 -63°; C6-C7-O8-H32 170°; C10-N11-C12-N13 -43°; C12-N13-C14-C15 -65°; C17-C18-C19-C20 63°", "delta_e_ev": 0.010}